Computed conformers of CN(CBr)C(=O)CP(C)C (gas phase, atoms numbered as in the SMILES, hydrogens last, ±0.1 kcal/mol)

| conformer | shape | energy above the lowest (kcal/mol) |
| --- | --- | --- |
| 1 | C1-N2-C3-Br4 79°; C1-N2-C5-O6 11°; N2-C5-C7-P8 -76°; C5-C7-P8-C9 -167° | 0.00 |
| 2 | C1-N2-C3-Br4 -71°; C1-N2-C5-O6 170°; N2-C5-C7-P8 -77°; C5-C7-P8-C9 -66° | 1.04 |
| 3 | C1-N2-C3-Br4 -79°; C1-N2-C5-O6 -11°; N2-C5-C7-P8 95°; C5-C7-P8-C9 -45° | 1.20 |
| 4 | C1-N2-C3-Br4 73°; C1-N2-C5-O6 -168°; N2-C5-C7-P8 -80°; C5-C7-P8-C9 -62° | 1.25 |
| 5 | C1-N2-C3-Br4 70°; C1-N2-C5-O6 -169°; N2-C5-C7-P8 96°; C5-C7-P8-C9 -45° | 1.81 |